# Computed reaction enthalpies from bond strengths (gas phase, 298.15 K, bond dissociation enthalpies in kcal/mol, from a machine-learned potential, ±0.4 kcal/mol)

CCCC=NO + O → CCCC(O)=NO + [H][H]; broken C-H in CCCC=NO 103.8, O-H in O 118.6; formed C-O in CCCC(O)=NO 112.5, H-H in [H][H] 104.1; ΔH 222.4 - 216.6 = 5.8 kcal/mol

CC(OO)[N+](=O)[O-] + C → CO + CC(O)[N+](=O)[O-]; broken O-O in CC(OO)[N+](=O)[O-] 46.9, C-H in C 104.7; formed O-C in CO 91.8, O-H in CC(O)[N+](=O)[O-] 108.8; ΔH 151.6 - 200.6 = -49.0 kcal/mol